**Geometry (calculated, gas phase, Å, at the energy minimum)**

**COc1ccc(F)c2cc(N)ccc12, C11H10FNO**

Rotational constants (GHz): 1.038, 0.566, 0.367

24
COc1ccc(F)c2cc(N)ccc12 C11H10FNO
C -1.644 -1.762 2.916
C -1.202 1.756 -1.326
H -1.507 -2.796 2.595
F 3.187 -0.600 -0.969
H 0.700 -2.349 2.338
C 0.752 -1.652 1.518
H 0.810 2.602 -3.771
H -2.237 0.820 0.282
H -2.036 2.392 -1.596
C 0.969 0.152 -0.645
H 1.997 1.109 -2.279
C -1.315 0.885 -0.277
H -2.652 -1.630 3.295
O -1.517 -0.870 1.827
C -0.232 0.057 0.096
H -0.924 -1.528 3.701
C 2.042 -0.687 -0.262
H 2.803 -2.178 1.026
N 0.090 2.790 -3.094
C -0.000 1.848 -2.071
C 1.069 1.052 -1.727
H -0.786 3.010 -3.537
C 1.954 -1.560 0.775
C -0.319 -0.860 1.184

**OCc1ccc2cc(-c3ccccc3)oc2c1, C15H12O2**

Rotational constants (GHz): 1.805, 0.196, 0.179

29
OCc1ccc2cc(-c3ccccc3)oc2c1 C15H12O2
C -2.240 0.939 -0.153
C 2.226 -3.510 -1.941
C 3.138 -1.723 -0.020
C -0.443 2.495 1.401
H 0.409 -2.365 -1.921
H 4.950 -2.860 -0.039
H 4.145 -4.454 -1.754
H -2.913 0.333 -0.744
C -0.910 0.587 0.013
O -4.728 2.739 1.602
H -4.141 3.531 -0.141
H -2.135 3.762 1.724
C -0.000 1.326 0.770
C -4.093 2.557 0.344
C 1.401 -2.477 -1.511
H 1.867 -4.203 -2.689
C 1.852 -1.572 -0.547
H -4.608 1.932 2.108
C -1.765 2.868 1.243
C 1.240 0.609 0.683
O -0.307 -0.513 -0.517
C 3.958 -2.754 -0.454
H 0.232 3.096 1.995
C -2.665 2.104 0.474
C 3.505 -3.651 -1.417
C 1.000 -0.481 -0.096
H 3.492 -1.037 0.738
H 2.183 0.874 1.127
H -4.649 1.848 -0.276

**C=C(Cl)[C@@H]1NC[C@@]2(S)NCC[C@@H](C)[C@H]2[C@@H]1NC(=O)[C@@H]1CCCN1, C16H27ClN4OS**

Rotational constants (GHz): 0.282, 0.185, 0.135

50
C=C(Cl)[C@@H]1NC[C@@]2(S)NCC[C@@H](C)[C@H]2[C@@H]1NC(=O)[C@@H]1CCCN1 C16H27ClN4OS
C -3.239 -0.159 -0.737
C 1.013 1.860 2.095
H 0.297 1.614 -0.514
C 1.050 0.506 -2.141
H -2.683 -1.864 1.390
N 2.813 2.091 0.462
C 1.082 -0.854 -2.802
H 4.273 1.009 -1.425
H 0.371 1.109 -2.749
H -5.093 -0.305 0.365
H -0.388 -1.311 1.942
C -3.653 -2.500 -0.422
H 2.285 2.100 -2.059
H 1.581 -1.025 0.300
H -4.387 -2.273 1.623
H -3.274 -1.581 -2.241
C 1.025 -2.063 -2.247
Cl 1.229 -0.746 -4.533
H -0.963 -0.992 -1.090
N -2.985 -1.506 -1.277
C -1.950 0.618 -0.471
H 3.426 -0.529 -1.531
H 0.751 2.047 3.139
H 3.096 2.093 2.571
C -4.025 -0.382 0.566
N 2.371 1.110 -2.250
H 2.360 3.535 1.874
C 1.007 0.357 1.832
H 1.062 -2.954 -2.854
H 0.942 -2.180 -1.178
H 3.721 2.497 0.269
H -1.166 0.279 1.886
H -4.677 -2.705 -0.750
H 1.782 -0.089 2.463
C 1.457 0.055 0.389
N -0.815 -0.076 -0.687
H -3.767 0.355 1.322
C -0.311 -0.273 2.269
H -0.370 -0.258 3.358
O -1.991 1.774 -0.072
C 2.855 0.682 0.159
S 4.181 -0.266 1.073
H 3.865 0.112 2.314
C 0.487 0.557 -0.704
C 3.300 0.531 -1.301
H 0.254 2.349 1.482
H -3.808 0.462 -1.430
C 2.384 2.447 1.811
H -3.099 -3.438 -0.426
C -3.674 -1.821 0.938

**CCc1nc(N)cs1, C5H8N2S**

Rotational constants (GHz): 2.902, 1.354, 0.983

16
CCc1nc(N)cs1 C5H8N2S
S -0.654 -1.686 0.908
C -0.315 -0.478 -0.267
N -0.468 1.972 2.207
H -1.043 2.032 3.030
C 1.406 -0.547 -2.078
H -0.712 -0.215 -2.319
C -0.531 0.748 1.553
H -0.968 -0.713 3.147
C -0.048 -0.817 -1.698
H 2.079 -1.164 -1.485
H 1.575 -0.767 -3.130
C -0.760 -0.476 2.119
H -0.298 -1.864 -1.873
H 1.653 0.497 -1.896
N -0.281 0.738 0.205
H -0.635 2.740 1.577

**C[C@@](O)(C#N)OC(F)(F)F, C4H4F3NO2**

Rotational constants (GHz): 2.015, 1.137, 0.977

14
C[C@@](O)(C#N)OC(F)(F)F C4H4F3NO2
O -0.418 1.034 1.261
H 0.411 1.521 1.274
C 0.875 -0.894 0.828
H -2.392 -0.231 0.225
C -1.571 -0.870 0.539
C 0.962 0.785 -1.434
F 0.696 1.511 -2.501
F 1.612 1.556 -0.548
F 1.794 -0.187 -1.786
H -1.514 -1.745 -0.102
H -1.715 -1.175 1.571
N 1.761 -1.546 1.183
O -0.204 0.312 -0.947
C -0.297 -0.068 0.436

**NCC[C@@H](Br)c1ccc([N+](=O)[O-])cc1, C9H11BrN2O2**

Rotational constants (GHz): 0.824, 0.260, 0.220

25
NCC[C@@H](Br)c1ccc([N+](=O)[O-])cc1 C9H11BrN2O2
H 1.324 -0.189 -1.995
C -0.163 2.567 -0.760
C 0.447 -2.376 -0.045
H -1.433 -1.336 -0.067
H 0.194 0.719 2.030
Br 3.152 -1.504 0.066
N -1.175 -2.235 1.785
H -1.567 -3.088 -0.150
N -0.684 3.866 -1.204
C 1.265 -1.230 0.533
H 0.549 -2.389 -1.131
H 0.427 2.011 -2.739
H -0.667 2.940 1.281
O -0.631 4.119 -2.398
H 1.247 -1.268 1.616
C 0.873 0.484 -1.279
H -2.139 -2.067 2.037
C 0.810 0.121 0.068
O -1.141 4.614 -0.352
C -1.025 -2.266 0.330
C 0.386 1.710 -1.704
C -0.236 2.241 0.583
H -0.926 -3.133 2.180
H 0.857 -3.317 0.327
C 0.254 1.005 0.990